Reaction enthalpies from bond strengths (calculated, isolated molecules, 298.15 K, bond dissociation enthalpies in kJ/mol, machine-learned potential, ±2 kJ/mol):

C=CCCC(C)C=C + water, O -> C=CC(C)O + 1-butene, C=CCC
Broken: C-C in C=CCCC(C)C=C 310.4, O-H in water, O 496.4
Formed: C-O in C=CC(C)O 338.5, C-H in 1-butene, C=CCC 425.1
ΔH = 806.8 - 763.6 = 43.2 kJ/mol